## Calculated enthalpies of isomers (isolated molecules, 298.15 K)

### C9H11NO (±0.2 kcal/mol)

isomer: enthalpy above the lowest of these (kcal/mol)
C=C(C)C(=C)CO/C=C\C#N: 0.6
C=C(C)C(=C)CO/C=C/C#N: 0.0

### C12H15NO2 (±0.2 kcal/mol)

c1cnc2c(c1)CC[C@H]1OCCC[C@@H]1O2: 0.0
c1cnc2c(c1)CC[C@H]1OCCC[C@H]1O2: 2.4

### C9H18N2O (±0.2 kcal/mol)

CN(C)/C=N/C(=O)CC(C)(C)C: 0.0
CN(C)/C=N\C(=O)CC(C)(C)C: 6.2

### C13H15N3O (±0.7 kcal/mol)

C=C(C)CNC(=O)[C@H](N)c1ccc(C#N)cc1: 0.0
C=CCCNC(=O)[C@H](N)c1ccc(C#N)cc1: 2.9
C=C(C)[C@H](N)C(=O)NCc1ccc(C#N)cc1: 0.2
N#Cc1ccc(CNC(=O)[C@H](N)C2CC2)cc1: 8.3

### C5H10BrNO (±0.18 kcal/mol)

CC/C(=N\CBr)OC: 0.0
CC/C(=N/CBr)OC: 4.4

### C8H10N2OSi (±0.5 kcal/mol)

O=C1N[C@H]([SiH3])[C@H]1c1ccncc1: 56.9
N#Cc1ccc(CO[SiH2]N)cc1: 0.0
N#C[C@](O)([SiH3])Cc1ccncc1: 59.1

### C5H8FNO4 (±0.5 kcal/mol)

CC(=O)OCOC(=O)NCF: 0.0
COC(=O)COC(=O)[C@H](N)F: 14.2
C[C@H](CF)OC(=O)C[N+](=O)[O-]: 80.0
COC(=O)COC(=O)NCF: 7.5
CC(=O)ON[C@H](CF)C(=O)O: 38.3

### C6H5N3O2 (±0.5 kcal/mol)

C=CONC#Cc1ncon1: 133.6
CC(=O)Oc1nc(C#N)c[nH]1: 0.0
COC(=O)c1c[nH]c(C#N)n1: 5.6